Computed forces (±0.009 eV/Å), one bond to hydrogen stretched or pressed. Atoms in the order of the SMILES, hydrogens last

molecule                                bond     relaxed length (Å)  length (Å)  force on H, away from its neighbour (eV/Å)  energy above the relaxed shape (eV)
CN(C)CSSC[S@](C)=O                      C9–H21   1.089               1.198       -2.670                                      0.161
FC(F)(F)[C@H]1CCC=C[C@H]1[C@@H]1CO1     C12–H24  1.083               1.408       -4.623                                      1.020
CC(=O)NCC(=N)C(N)=O                     C5–H15   1.088               1.414       -4.581                                      1.007
O=C[C@H](O)[C@@H](O)c1ccc(C(F)(F)F)cc1  C15–H24  1.080               1.187       -2.819                                      0.168
CP(C)CC(=O)Oc1ccccc1                    C4–H21   1.087               1.305       -4.004                                      0.533
N#C[C@H](O)/C=C/C(=O)[C@@H]1CO1         C3–H12   1.090               1.308       -3.882                                      0.519